Enthalpies of homolysis (computed, gas phase, 298.15 K, machine-learned potential, ±0.02 eV)

**N#CC=COP(=O)(O)O**

bond	radicals formed	enthalpy of homolysis (eV)
O-P	N#CC=C[O] + O=[P](O)O	3.756
C-O	[CH]=CC#N + [O]P(=O)(O)O	4.608
C-H	N#C[C]=COP(=O)(O)O + hydrogen atom ([H])	4.765
C-H	N#CC=[C]OP(=O)(O)O + hydrogen atom ([H])	4.782
O-H	N#CC=COP([O])(=O)O + hydrogen atom ([H])	5.039
O-P	N#CC=CO[P](=O)O + hydroxyl radical ([OH])	5.359
C-C	[C]#N + [CH]=COP(=O)(O)O	5.824

**N#CCC=COP(=O)(O)O**

bond	radicals formed	enthalpy of homolysis (eV)
C-H	N#C[CH]C=COP(=O)(O)O + hydrogen atom ([H])	3.575
O-P	N#CCC=C[O] + O=[P](O)O	3.937
C-C	[CH2]C#N + [CH]=COP(=O)(O)O	4.318
C-O	[CH]=CCC#N + [O]P(=O)(O)O	4.688
C-C	[C]#N + [CH2]C=COP(=O)(O)O	4.696
C-H	N#CCC=[C]OP(=O)(O)O + hydrogen atom ([H])	4.790
C-H	N#CC[C]=COP(=O)(O)O + hydrogen atom ([H])	4.973
O-H	N#CCC=COP([O])(=O)O + hydrogen atom ([H])	5.048
O-P	N#CCC=CO[P](=O)O + hydroxyl radical ([OH])	5.409

**NCC=COP(=O)(O)O**

bond	radicals formed	enthalpy of homolysis (eV)
C-N	amino radical ([NH2]) + [CH2]C=COP(=O)(O)O	3.384
C-H	N[CH]C=COP(=O)(O)O + hydrogen atom ([H])	3.696
O-P	NCC=C[O] + O=[P](O)O	4.066
N-H	[NH]CC=COP(=O)(O)O + hydrogen atom ([H])	4.461
C-C	[CH2]N + [CH]=COP(=O)(O)O	4.498
C-H	NCC=[C]OP(=O)(O)O + hydrogen atom ([H])	4.776
C-H	NC[C]=COP(=O)(O)O + hydrogen atom ([H])	4.791
C-O	[CH]=CCN + [O]P(=O)(O)O	4.840
O-H	NCC=COP([O])(=O)O + hydrogen atom ([H])	4.960
O-P	NCC=CO[P](=O)O + hydroxyl radical ([OH])	5.413

**Nc1ccc(C=COP(=O)(O)O)cc1**

bond	radicals formed	enthalpy of homolysis (eV)
O-P	Nc1ccc(C=C[O])cc1 + O=[P](O)O	3.398
N-H	[NH]c1ccc(C=COP(=O)(O)O)cc1 + hydrogen atom ([H])	3.869
O-H	Nc1ccc(C=COP([O])(=O)O)cc1 + hydrogen atom ([H])	4.075
C-H	Nc1ccc([C]=COP(=O)(O)O)cc1 + hydrogen atom ([H])	4.514
C-O	[CH]=Cc1ccc(N)cc1 + [O]P(=O)(O)O	4.525
C-N	amino radical ([NH2]) + O=P(O)(O)OC=Cc1cc[c]cc1	4.542
C-H	Nc1ccc(C=[C]OP(=O)(O)O)cc1 + hydrogen atom ([H])	4.840
C-H	Nc1c[c]c(C=COP(=O)(O)O)cc1 + hydrogen atom ([H])	4.886
C-H	Nc1[c]cc(C=COP(=O)(O)O)cc1 + hydrogen atom ([H])	4.913
C-C	Nc1cc[c]cc1 + [CH]=COP(=O)(O)O	5.232
O-P	Nc1ccc(C=CO[P](=O)O)cc1 + hydroxyl radical ([OH])	5.329

**O=C(O)C=COP(=O)(O)O**

bond	radicals formed	enthalpy of homolysis (eV)
O-P	[O]C=CC(=O)O + O=[P](O)O	3.971
C-O	[CH]=CC(=O)O + [O]P(=O)(O)O	4.668
C-H	O=C(O)C=[C]OP(=O)(O)O + hydrogen atom ([H])	4.707
C-C	O=[C]O + [CH]=COP(=O)(O)O	4.755
C-O	O=[C]C=COP(=O)(O)O + hydroxyl radical ([OH])	4.813
O-H	[O]C(=O)C=COP(=O)(O)O + hydrogen atom ([H])	4.862
C-H	O=C(O)[C]=COP(=O)(O)O + hydrogen atom ([H])	4.934
O-H	[O]P(=O)(O)OC=CC(=O)O + hydrogen atom ([H])	5.104
O-P	O=C(O)C=CO[P](=O)O + hydroxyl radical ([OH])	5.439

**O=C(O)CC=COP(=O)(O)O**

bond	radicals formed	enthalpy of homolysis (eV)
C-C	O=[C]O + [CH2]C=COP(=O)(O)O	3.577
C-H	O=C(O)[CH]C=COP(=O)(O)O + hydrogen atom ([H])	3.749
O-P	[O]C=CCC(=O)O + O=[P](O)O	3.944
C-C	[CH2]C(=O)O + [CH]=COP(=O)(O)O	4.536
C-O	[CH]=CCC(=O)O + [O]P(=O)(O)O	4.746
C-H	O=C(O)CC=[C]OP(=O)(O)O + hydrogen atom ([H])	4.779
C-H	O=C(O)C[C]=COP(=O)(O)O + hydrogen atom ([H])	4.805
C-O	O=[C]CC=COP(=O)(O)O + hydroxyl radical ([OH])	4.829
O-H	[O]C(=O)CC=COP(=O)(O)O + hydrogen atom ([H])	4.850
O-H	[O]P(=O)(O)OC=CCC(=O)O + hydrogen atom ([H])	5.180
O-P	O=C(O)CC=CO[P](=O)O + hydroxyl radical ([OH])	5.564

**O=CC=COP(=O)(O)O**

bond	radicals formed	enthalpy of homolysis (eV)
O-P	[O]C=CC=O + O=[P](O)O	3.887
C-H	O=[C]C=COP(=O)(O)O + hydrogen atom ([H])	3.952
C-C	formyl radical ([CH]=O) + [CH]=COP(=O)(O)O	4.362
C-O	[CH]=CC=O + [O]P(=O)(O)O	4.589
C-H	O=CC=[C]OP(=O)(O)O + hydrogen atom ([H])	4.701
C-H	O=C[C]=COP(=O)(O)O + hydrogen atom ([H])	4.851
O-H	[O]P(=O)(O)OC=CC=O + hydrogen atom ([H])	5.046
O-P	O=CC=CO[P](=O)O + hydroxyl radical ([OH])	5.364

**O=P(O)(O)OC=CC(F)(F)F**

bond	radicals formed	enthalpy of homolysis (eV)
O-P	O=[P](O)O + [O]C=CC(F)(F)F	3.982
C-O	[O]P(=O)(O)O + [CH]=CC(F)(F)F	4.561
C-C	[CH]=COP(=O)(O)O + F[C](F)F	4.834
C-H	O=P(O)(O)O[C]=CC(F)(F)F + hydrogen atom ([H])	4.898
O-H	[O]P(=O)(O)OC=CC(F)(F)F + hydrogen atom ([H])	5.026
C-H	O=P(O)(O)OC=[C]C(F)(F)F + hydrogen atom ([H])	5.081
C-F	O=P(O)(O)OC=C[C](F)F + fluorine atom ([F])	5.088
O-P	O=[P](O)OC=CC(F)(F)F + hydroxyl radical ([OH])	5.359